Torsional profiles, computed (gas phase, the rest relaxed at each angle, atoms numbered as in the SMILES, hydrogens last, ±0.4 kJ/mol)

**C[S@@](=O)C1=NNCC1**

| C1-S2-C4-N5 angle (degrees) | energy (kJ/mol) |
| --- | --- |
| -165 | 21 |
| -150 | 20 |
| -135 | 18 |
| -120 | 17 |
| -105 | 17 |
| -90 | 19 |
| -75 | 20 |
| -60 | 19 |
| -45 | 15 |
| -30 | 11 |
| -15 | 7 |
| 0 | 4 |
| 15 | 3 |
| 30 | 3 |
| 45 | 4 |
| 60 | 4 |
| 75 | 2 |
| 90 | 1 |
| 105 | 0 |
| 120 | 1 |
| 135 | 3 |
| 150 | 7 |
| 165 | 14 |
| 180 | 20 |

**NC[C@@H]1NC(=O)NC1=O**

| N1-C2-C3-N4 angle (degrees) | energy (kJ/mol) |
| --- | --- |
| -165 | 5 |
| -150 | 12 |
| -135 | 18 |
| -120 | 21 |
| -105 | 18 |
| -90 | 13 |
| -75 | 8 |
| -60 | 6 |
| -45 | 10 |
| -30 | 16 |
| -15 | 23 |
| 0 | 24 |
| 15 | 19 |
| 30 | 10 |
| 45 | 2 |
| 60 | 0 |
| 75 | 3 |
| 90 | 11 |
| 105 | 18 |
| 120 | 23 |
| 135 | 23 |
| 150 | 16 |
| 165 | 7 |
| 180 | 3 |

**Nc1nc(=O)[nH]cc1C=O**

| C7-C8-C9-O10 angle (degrees) | energy (kJ/mol) |
| --- | --- |
| -165 | 3 |
| -150 | 11 |
| -135 | 24 |
| -120 | 39 |
| -105 | 54 |
| -90 | 62 |
| -75 | 57 |
| -60 | 48 |
| -45 | 39 |
| -30 | 31 |
| -15 | 27 |
| 0 | 26 |
| 15 | 27 |
| 30 | 31 |
| 45 | 39 |
| 60 | 48 |
| 75 | 57 |
| 90 | 62 |
| 105 | 54 |
| 120 | 39 |
| 135 | 24 |
| 150 | 11 |
| 165 | 3 |
| 180 | 0 |

**Cc1ccc(/C=C/S)cc1**

| C4-C5-C6-C7 angle (degrees) | energy (kJ/mol) |
| --- | --- |
| -165 | 0 |
| -150 | 1 |
| -135 | 4 |
| -120 | 8 |
| -105 | 13 |
| -90 | 16 |
| -75 | 13 |
| -60 | 9 |
| -45 | 4 |
| -30 | 1 |
| -15 | 0 |
| 0 | 1 |
| 15 | 0 |
| 30 | 1 |
| 45 | 4 |
| 60 | 9 |
| 75 | 13 |
| 90 | 16 |
| 105 | 13 |
| 120 | 8 |
| 135 | 4 |
| 150 | 1 |
| 165 | 0 |
| 180 | 1 |